Conformers (calculated, isolated molecules, atoms numbered as in the SMILES, hydrogens last, machine-learned potential, ±0.004 eV):

CN(CBr)[C@@H]1CN[C@@H]2SCCCNC[C@@H]2[C@@]1(O)/C=C/C(F)(F)F:

conformer: shape, energy above the lowest (eV)
1: C1-N2-C3-Br4 -71°; C1-N2-C5-C6 36°; C15-C16-O17-H44 29°; C15-C16-C18-C19 42°; C18-C19-C20-F21 2°; N2 on C5 equatorial; S9 on C8 axial; C14 on C15 equatorial; O17 on C16 axial; C18 on C16 equatorial; hydrogen bond O17-H···N13 1.92 Å, 0.000
2: C1-N2-C3-Br4 76°; C1-N2-C5-C6 89°; C15-C16-O17-H44 31°; C15-C16-C18-C19 -117°; C18-C19-C20-F21 120°; N2 on C5 equatorial; S9 on C8 axial; C14 on C15 equatorial; O17 on C16 axial; C18 on C16 equatorial; hydrogen bond O17-H···N13 1.93 Å, 0.000
3: C1-N2-C3-Br4 -71°; C1-N2-C5-C6 36°; C15-C16-O17-H44 -30°; C15-C16-C18-C19 50°; C18-C19-C20-F21 -119°; N2 on C5 equatorial; S9 on C8 axial; C14 on C15 equatorial; O17 on C16 axial; C18 on C16 equatorial, 0.065
4: C1-N2-C3-Br4 -69°; C1-N2-C5-C6 8°; C15-C16-O17-H44 -172°; C15-C16-C18-C19 -119°; C18-C19-C20-F21 121°; N2 on C5 equatorial; S9 on C8 axial; C14 on C15 equatorial; O17 on C16 axial; C18 on C16 equatorial; hydrogen bond O17-H···N2 2.23 Å, 0.120
5: C1-N2-C3-Br4 82°; C1-N2-C5-C6 -17°; C15-C16-O17-H44 -164°; C15-C16-C18-C19 -118°; C18-C19-C20-F21 6°; N2 on C5 equatorial; S9 on C8 axial; C14 on C15 equatorial; O17 on C16 axial; C18 on C16 equatorial; hydrogen bond O17-H···N2 2.11 Å, 0.364

CN(CBr)[C@@H]1CN[C@@H]2SCCCNC[C@H]2[C@@]1(O)/C=C\C(F)(F)F:

1: C1-N2-C3-Br4 62°; C1-N2-C5-C6 -67°; C15-C16-O17-H44 -54°; C15-C16-C18-C19 -91°; C18-C19-C20-F21 162°; hydrogen bond O17-H···N7 1.96 Å, 0.000
2: C1-N2-C3-Br4 69°; C1-N2-C5-C6 76°; C15-C16-O17-H44 -144°; C15-C16-C18-C19 -150°; C18-C19-C20-F21 -39°; N2 on C5 axial; S9 on C8 equatorial; C14 on C15 equatorial; O17 on C16 equatorial; C18 on C16 axial, 0.134
3: C1-N2-C3-Br4 63°; C1-N2-C5-C6 -76°; C15-C16-O17-H44 -28°; C15-C16-C18-C19 -89°; C18-C19-C20-F21 45°, 0.162
4: C1-N2-C3-Br4 -69°; C1-N2-C5-C6 29°; C15-C16-O17-H44 -92°; C15-C16-C18-C19 -151°; C18-C19-C20-F21 80°; N2 on C5 axial; S9 on C8 equatorial; C14 on C15 equatorial; O17 on C16 equatorial; C18 on C16 axial; hydrogen bond O17-H···N2 2.03 Å, 0.164
5: C1-N2-C3-Br4 63°; C1-N2-C5-C6 -99°; C15-C16-O17-H44 52°; C15-C16-C18-C19 -129°; C18-C19-C20-F21 178°, 0.308